Reaction enthalpies from bond strengths (computed, isolated molecules, 298.15 K, bond dissociation enthalpies in kJ/mol, ±2 kJ/mol):

CCCOS(=O)(=O)OC + chlorine (ClCl) → COS(=O)(=O)OCCl + chloroethane (CCCl): ΔH -77.0 kJ/mol
  broken: C-C in CCCOS(=O)(=O)OC 384.8, Cl-Cl in chlorine (ClCl) 242.0
  formed: C-Cl in COS(=O)(=O)OCCl 349.6, C-Cl in chloroethane (CCCl) 354.2

CC(=O)NC1C=C1 + ammonia (N) → CC(=O)NN + C1=CC1: ΔH 118.3 kJ/mol
  broken: N-C in CC(=O)NC1C=C1 409.7, N-H in ammonia (N) 448.6
  formed: N-N in CC(=O)NN 321.1, C-H in C1=CC1 418.9